Computed bond dissociation enthalpies (isolated molecules, 298.15 K, machine-learned potential, ±0.5 kcal/mol)

CCC#CCF:

bond: radicals formed; bond dissociation enthalpy (kcal/mol)
C-C: methyl radical ([CH3]) + [CH2]C#CCF; 78.9
C-H: C[CH]C#CCF + hydrogen atom ([H]); 88.5
C-H: CCC#C[CH]F + hydrogen atom ([H]); 88.8
C-F: [CH2]C#CCC + fluorine atom ([F]); 98.0
C-H: [CH2]CC#CCF + hydrogen atom ([H]); 102.4
C-C: [C]#CCC + [CH2]F; 123.0
C-C: ethyl radical ([CH2]C) + [C]#CCF; 125.3

C=CCc1nccc(-c2ccncc2)n1:

C-H: C=C[CH]c1nccc(-c2ccncc2)n1 + hydrogen atom ([H]); 78.3
C-C: allyl radical ([CH2]C=C) + [c]1nccc(-c2ccncc2)n1; 87.2
C-C: vinyl radical ([CH]=C) + [CH2]c1nccc(-c2ccncc2)n1; 90.8
C-H: C=CCc1n[c]cc(-c2ccncc2)n1 + hydrogen atom ([H]); 106.7
C-H: C=CCc1nccc(-c2c[c]ncc2)n1 + hydrogen atom ([H]); 107.5
C-H: C=[C]Cc1nccc(-c2ccncc2)n1 + hydrogen atom ([H]); 108.4
C-H: [CH]=CCc1nccc(-c2ccncc2)n1 + hydrogen atom ([H]); 111.3
C-H: C=CCc1nccc(-c2[c]cncc2)n1 + hydrogen atom ([H]); 112.3
C-C: C=CCc1n[c]ccn1 + [c]1ccncc1; 112.7
C-H: C=CCc1nc[c]c(-c2ccncc2)n1 + hydrogen atom ([H]); 113.4

C#CC(Cl)Cl:

C-Cl: C#C[CH]Cl + chlorine atom ([Cl]); 65.3
C-H: C#C[C](Cl)Cl + hydrogen atom ([H]); 84.7
C-C: [C]#C + Cl[CH]Cl; 114.9
C-H: [C]#CC(Cl)Cl + hydrogen atom ([H]); 134.3

CC(=O)C(CCC(C)(C)C)CC1CC1:

C-C: CC(=O)[CH]CCC(C)(C)C + [CH2]C1CC1; 78.3
C-C: CC(=O)[CH]CC1CC1 + [CH2]CC(C)(C)C; 80.8
C-C: acetyl radical (C[C]=O) + CC(C)(C)CC[CH]CC1CC1; 83.2
C-C: methyl radical ([CH3]) + CC(C)(C)CCC([C]=O)CC1CC1; 85.1
C-C: [CH2]CC(CC1CC1)C(C)=O + tert-butyl radical (C[C](C)C); 86.2
C-C: C[C](C)CCC(CC1CC1)C(C)=O + methyl radical ([CH3]); 86.9
C-H: CC(=O)[C](CCC(C)(C)C)CC1CC1 + hydrogen atom ([H]); 89.1
C-C: [CH2]C(CC1CC1)C(C)=O + [CH2]C(C)(C)C; 89.4
C-H: [CH2]C(=O)C(CCC(C)(C)C)CC1CC1 + hydrogen atom ([H]); 96.2
C-H: CC(=O)C([CH]C1CC1)CCC(C)(C)C + hydrogen atom ([H]); 96.5
C-H: CC(=O)C([CH]CC(C)(C)C)CC1CC1 + hydrogen atom ([H]); 98.5
C-C: [CH2]C(CCC(C)(C)C)C(C)=O + [CH]1CC1; 99.0
C-H: CC(=O)C(C[CH]C(C)(C)C)CC1CC1 + hydrogen atom ([H]); 99.3
C-H: [CH2]C(C)(C)CCC(CC1CC1)C(C)=O + hydrogen atom ([H]); 102.0
C-H: CC(=O)C(CCC(C)(C)C)C[C]1CC1 + hydrogen atom ([H]); 106.1
C-H: CC(=O)C(CCC(C)(C)C)CC1[CH]C1 + hydrogen atom ([H]); 109.0

S=C(S)CCl:

C-Cl: [CH2]C(=S)S + chlorine atom ([Cl]); 67.6
C-S: S=[C]CCl + sulfanyl radical ([SH]); 74.9
C-C: S=[C]S + [CH2]Cl; 76.4
S-H: [S]C(=S)CCl + hydrogen atom ([H]); 78.5
C-H: S=C(S)[CH]Cl + hydrogen atom ([H]); 81.3

CC(=O)c1ccc2cccc(S(C)(=O)=O)c2c1:

C-S: CC(=O)c1ccc2cccc([S](=O)=O)c2c1 + methyl radical ([CH3]); 72.3
C-S: CC(=O)c1ccc2ccc[c]c2c1 + C[S](=O)=O; 82.1
C-C: methyl radical ([CH3]) + CS(=O)(=O)c1cccc2ccc([C]=O)cc12; 86.1
C-H: [CH2]C(=O)c1ccc2cccc(S(C)(=O)=O)c2c1 + hydrogen atom ([H]); 96.3
C-C: acetyl radical (C[C]=O) + CS(=O)(=O)c1cccc2cc[c]cc12; 98.5
C-H: [CH2]S(=O)(=O)c1cccc2ccc(C(C)=O)cc12 + hydrogen atom ([H]); 104.4
C-H: CC(=O)c1[c]c2c(S(C)(=O)=O)cccc2cc1 + hydrogen atom ([H]); 111.6
C-H: CC(=O)c1c[c]c2cccc(S(C)(=O)=O)c2c1 + hydrogen atom ([H]); 113.1
C-H: CC(=O)c1ccc2[c]ccc(S(C)(=O)=O)c2c1 + hydrogen atom ([H]); 113.4
C-H: CC(=O)c1ccc2c[c]cc(S(C)(=O)=O)c2c1 + hydrogen atom ([H]); 113.4
C-H: CC(=O)c1[c]cc2cccc(S(C)(=O)=O)c2c1 + hydrogen atom ([H]); 113.8
C-H: CC(=O)c1ccc2cc[c]c(S(C)(=O)=O)c2c1 + hydrogen atom ([H]); 114.5